Electron affinities of radicals (computed, isolated molecules, 298.15 K, ±0.5 kcal/mol):

radical	anion	electron affinity (kcal/mol)
[CH2]C(=O)OC1COO1	[CH2-]C(=O)OC1COO1	53.0